A relaxed molecule: calculated positions (Å); atoms in the order of the SMILES, hydrogens last

O=C(O)CCO/C=C\c1ccc(F)cc1

O1: at (-3.628, 0.449, -1.544)
C2: at (-3.377, -0.624, -1.063)
O3: at (-3.967, -1.083, 0.056)
C4: at (-2.411, -1.625, -1.642)
C5: at (-1.246, -0.930, -2.300)
O6: at (-0.482, -0.329, -1.261)
C7: at (0.453, 0.556, -1.690)
C8: at (1.401, 1.081, -0.902)
C9: at (1.673, 0.833, 0.511)
C10: at (0.896, -0.005, 1.324)
C11: at (1.220, -0.204, 2.660)
C12: at (2.325, 0.440, 3.185)
F13: at (2.639, 0.245, 4.478)
C14: at (3.116, 1.279, 2.423)
C15: at (2.780, 1.468, 1.089)
H16: at (-4.587, -0.398, 0.337)
H17: at (-2.957, -2.211, -2.384)
H18: at (-2.069, -2.305, -0.866)
H19: at (-1.604, -0.163, -2.988)
H20: at (-0.626, -1.646, -2.844)
H21: at (0.379, 0.843, -2.732)
H22: at (2.054, 1.788, -1.396)
H23: at (0.034, -0.500, 0.908)
H24: at (0.628, -0.848, 3.293)
H25: at (3.969, 1.767, 2.869)
H26: at (3.390, 2.121, 0.480)

Bonds of each atom but hydrogen, with their lengths:
O1: C2 1.202
C2: O1 1.202, O3 1.346, C4 1.507
O3: C2 1.346, H16 0.966
C4: C2 1.507, C5 1.508, H17 1.092, H18 1.087
C5: C4 1.508, O6 1.423, H19 1.091, H20 1.092
O6: C5 1.423, C7 1.357
C7: O6 1.357, C8 1.340, H21 1.083
C8: C7 1.340, C9 1.460, H22 1.082
C9: C8 1.460, C10 1.402, C15 1.401
C10: C9 1.402, C11 1.389, H23 1.078
C11: C10 1.389, C12 1.383, H24 1.080
C12: C11 1.383, F13 1.345, C14 1.382
F13: C12 1.345
C14: C12 1.382, C15 1.389, H25 1.079
C15: C9 1.401, C14 1.389, H26 1.081

C7=C8 Z: O6 and C9 on the same side